Geometry, computed (isolated molecules, Å, at the energy minimum)

O=C(O)N(O)CF, C2H4FNO3

Rotational constants (GHz): 3.868, 2.396, 1.736

11
O=C(O)N(O)CF C2H4FNO3
H -1.3085 1.5951 -0.4944
C 0.6908 0.8077 -0.1884
H -1.4491 -1.4379 0.9717
N -0.4039 0.1996 0.3669
O 1.8088 0.0914 -0.0116
O -1.6085 0.8454 0.0466
H 2.5192 0.6080 -0.4076
O 0.6340 1.8863 -0.7319
F -0.6761 -1.7580 -0.8462
C -0.5463 -1.2091 0.4154
H 0.3395 -1.6285 0.8794

O=C(O)N(O)OC(F)(F)F, C2H2F3NO4

Rotational constants (GHz): 2.536, 0.941, 0.792

12
O=C(O)N(O)OC(F)(F)F C2H2F3NO4
C -1.3088 0.9552 -0.9483
F -1.8421 2.1421 -0.7336
O -0.7846 -1.5434 0.8234
O -0.6228 0.6425 0.1971
F -2.2672 0.0839 -1.2097
N -0.0608 -0.6719 0.0502
O 1.6685 -1.1981 1.4951
H 2.8546 0.3494 0.2194
F -0.5135 1.0203 -2.0033
O 1.9677 0.3103 -0.1582
C 1.2754 -0.5516 0.5665
H -0.3664 -1.5389 1.7014

O=C(O)N(O)S, CH3NO3S

Rotational constants (GHz): 4.682, 2.576, 1.692

9
O=C(O)N(O)S CH3NO3S
H -2.1160 0.2309 -1.1237
O 0.6327 1.5948 0.0190
C 0.5422 0.3231 0.4170
H 1.0935 2.0540 0.7303
O 0.9423 -0.1016 1.4802
O -0.2623 -1.8023 -0.0357
H 0.1690 -1.7677 0.8370
S -0.9827 -0.0324 -1.8021
N -0.0186 -0.4988 -0.5220

O=C(O)N(OC(F)(F)F)c1ccco1, C6H4F3NO4

Rotational constants (GHz): 1.010, 0.593, 0.432

18
O=C(O)N(OC(F)(F)F)c1ccco1 C6H4F3NO4
N 0.4424 -0.2195 0.5341
O 0.1488 0.9577 -1.4561
O 0.2049 -1.6144 0.4542
C -0.8229 1.6562 -2.0891
F 1.2731 -1.8136 -1.5009
C 0.7510 0.2456 1.8116
H -2.8782 2.1815 -1.6107
C -1.6760 0.9538 -0.1586
O 0.7141 1.4092 2.0997
C -1.9592 1.6906 -1.3469
H -0.5573 2.0648 -3.0458
O 1.1317 -0.7455 2.6215
H 1.3809 -0.3173 3.4485
H -2.3242 0.7646 0.6779
F 2.4039 -2.0177 0.3042
C 1.2174 -2.2239 -0.2426
F 0.9408 -3.5117 -0.2183
C -0.3910 0.5394 -0.2826